Calculated deprotonation enthalpies (gas phase, 298.15 K, ±2 kJ/mol)

CSCC(N)(O)P(C)C

ion formed,atom,deprotonation enthalpy (kJ/mol)
CSCC(N)([O-])P(C)C,O,1482.6
CSCC([NH-])(O)P(C)C,N,1556.4

N#CCC(N)(O)C1CO1

ion formed,atom,deprotonation enthalpy (kJ/mol)
N#CCC(N)([O-])C1CO1,O,1479.1
N#C[CH-]C(N)(O)C1CO1,C,1519.0
N#CCC([NH-])(O)C1CO1,N,1536.7